**Conformers, computed (isolated molecules, atoms numbered as in the SMILES, hydrogens last, ±0.1 kcal/mol)**

**CC(=O)c1cnncc1[C@H](O)c1ccn[nH]1**

| conformer | shape | relative energy (kcal/mol) |
| --- | --- | --- |
| 1 | C1-C2-C4-C5 -39°; C8-C9-C10-O11 -111°; C9-C10-O11-H23 -57°; C9-C10-C12-C13 -33°; hydrogen bond O11-H···O3 1.86 Å | 0.00 |
| 2 | C1-C2-C4-C5 25°; C8-C9-C10-O11 102°; C9-C10-O11-H23 72°; C9-C10-C12-C13 -67°; hydrogen bond O11-H···O3 1.96 Å | 0.90 |
| 3 | C1-C2-C4-C5 -24°; C8-C9-C10-O11 34°; C9-C10-O11-H23 -169°; C9-C10-C12-C13 95°; hydrogen bond N16-H···O3 2.09 Å | 1.66 |

**CC(=O)c1cnncc1C=O**

| conformer | shape | relative energy (kcal/mol) |
| --- | --- | --- |
| 1 | C1-C2-C4-C5 -22°; C8-C9-C10-O11 -27° | 0.00 |
| 2 | C1-C2-C4-C5 -106°; C8-C9-C10-O11 -176° | 0.97 |
| 3 | C1-C2-C4-C5 140°; C8-C9-C10-O11 -19° | 2.65 |

**CC(=O)c1cnncc1S(N)(=O)=O**

| conformer | shape | relative energy (kcal/mol) |
| --- | --- | --- |
| 1 | C1-C2-C4-C5 -62°; C8-C9-S10-N11 -109°; C9-S10-N11-H19 75°; hydrogen bond N11-H···O3 2.11 Å | 0.00 |
| 2 | C1-C2-C4-C5 -58°; C8-C9-S10-N11 -106°; C9-S10-N11-H19 141°; hydrogen bond N11-H···O3 2.22 Å | 1.32 |
| 3 | C1-C2-C4-C5 131°; C8-C9-S10-N11 25°; C9-S10-N11-H19 106° | 4.77 |

**CC(=O)c1cnnnc1OC(F)(F)F**

| conformer | shape | relative energy (kcal/mol) |
| --- | --- | --- |
| 1 | C1-C2-C4-C5 162°; N8-C9-O10-C11 -2°; C9-O10-C11-F12 63° | 0.00 |
| 2 | C1-C2-C4-C5 -21°; N8-C9-O10-C11 -1°; C9-O10-C11-F12 -61° | 2.65 |

**CC(=O)c1cnsn1**

| conformer | shape | relative energy (kcal/mol) |
| --- | --- | --- |
| 1 | C1-C2-C4-C5 -180° | 0.00 |
| 2 | C1-C2-C4-C5 -1° | 4.40 |

**CC(=O)c1coc(Cl)c1C(F)(F)F**

| conformer | shape | relative energy (kcal/mol) |
| --- | --- | --- |
| 1 | C1-C2-C4-C5 0°; C7-C9-C10-F11 0° | 0.00 |
| 2 | C1-C2-C4-C5 -179°; C7-C9-C10-F11 -121° | 0.10 |